## Isomers, calculated (gas phase, 298.15 K, ±0.3 kcal/mol)

### C4H9FOSi

| isomer | enthalpy above the lowest of these (kcal/mol) |
| --- | --- |
| C=CCO[SiH2]CF | 0.0 |
| FCC[SiH2][C@@H]1CO1 | 29.4 |
| O[C@@H]([SiH3])/C=C/CF | 25.0 |
| FCCO/C=C/[SiH3] | 24.6 |
| CC(=O)C[SiH2]CF | 0.3 |

### C5H7ClO3

| isomer | enthalpy above the lowest of these (kcal/mol) |
| --- | --- |
| O=C(O)C[C@@H]1O[C@H]1CCl | 0.0 |
| O=C(O)C[C@@H]1O[C@@H]1CCl | 1.2 |